Geometry (computed, gas phase, Å, at the energy minimum)

CO[C@H]1C(=O)NC(=O)[C@@H]1C1CC1, C8H11NO3:

23
C8H11NO3
H 0.2586 -1.0766 1.1031
H -0.3059 -3.1646 0.3388
C 2.1665 -0.6111 0.2642
C -1.9957 2.1101 -0.1371
C 0.3183 -2.9661 -0.5369
C -2.4131 0.6658 -0.1065
H -2.5198 2.8056 0.4987
H -1.6577 2.5209 -1.0764
C -1.1141 1.0923 0.5194
O 1.3719 2.7659 0.3739
H -3.2214 0.3869 0.5511
C 1.3490 1.5712 0.2400
H 1.3439 -3.2643 -0.3289
H -2.3543 0.0998 -1.0241
H -1.0765 1.1111 1.6011
H 0.0594 0.7829 -1.2333
C 0.1682 0.6927 -0.1478
H -0.0652 -3.5230 -1.3857
N 2.4460 0.7351 0.4038
C 0.6436 -0.7314 0.1335
O 2.9815 -1.4979 0.2634
O 0.2424 -1.5915 -0.8920
H 3.3746 1.0861 0.5775

Rotational constants (GHz): 1.263, 0.835, 0.526

CO[C@H]1C(=O)NC(=O)[C@H]1CCl, C6H8ClNO3:

19
C6H8ClNO3
O -1.2255 0.9813 -2.6479
C -0.1327 -1.5907 -0.5909
Cl 1.6909 2.6260 0.5773
C -0.1646 -0.9180 2.3524
H 0.1035 2.8186 -1.1498
O -0.1037 -2.7527 -0.2760
H 1.3796 0.7023 -1.4653
H -0.5934 2.1505 0.3457
H 0.8557 -0.8315 2.7325
H 1.5096 -0.6449 0.4914
C 0.5024 -0.4057 0.1465
C 0.2470 2.1141 -0.3377
C -0.6481 0.2983 -1.8441
H -0.8640 -0.5701 3.1056
H -1.4616 -1.6084 -2.2289
H -0.3731 -1.9587 2.1056
N -0.8371 -1.0614 -1.6580
C 0.4552 0.7218 -0.8824
O -0.3400 -0.0709 1.2240

Rotational constants (GHz): 1.227, 0.800, 0.542

CO[C@H]1C(=O)NC(=O)[C@H]1N, C5H8N2O3:

18
C5H8N2O3
O -0.7036 -0.9080 -0.5215
H 0.0418 0.3753 -2.2470
O -0.0169 -0.7351 2.5026
C -0.5477 0.2256 0.3006
C 0.3279 -0.1719 1.4947
H -2.6383 -1.3422 0.0735
C -1.6657 -1.8290 -0.0251
H 2.4235 -0.1230 1.7100
C 0.3127 1.2381 -0.4494
N 1.6279 0.1619 1.1608
H 0.7718 1.8362 -2.3170
H -1.3673 -2.2345 0.9414
O 2.7621 1.1335 -0.5981
N 0.0394 1.3091 -1.8589
H -1.5148 0.6145 0.6235
C 1.7363 0.8568 -0.0355
H -1.7311 -2.6276 -0.7570
H 0.1420 2.2202 0.0023

Rotational constants (GHz): 1.919, 1.280, 0.875